## Enthalpies of isomers of C6H7F3O2, computed (gas phase, 298.15 K, machine-learned potential, ±0.9 kJ/mol)

isomer	relative enthalpy (kJ/mol)
C[C@@H]1C[C@H](C(F)(F)F)OC1=O	2
C[C@@H]1C[C@@H](C(F)(F)F)OC1=O	0